# Geometry and vibrations (computed, isolated molecules, Å, at the energy minimum)

## NC[C@H](CCC(=O)O)[C@@H]1CO1, C7H13NO3

24
NC[C@H](CCC(=O)O)[C@@H]1CO1
H 0.194 0.685 -0.782
H -2.399 3.322 1.375
H -0.296 -2.195 0.158
H -1.426 0.078 1.820
H -1.277 -0.603 -2.326
C -0.502 -1.271 -0.378
H -0.426 0.934 2.969
C 0.524 -0.187 -0.212
N 1.951 -0.933 -2.186
C 1.879 -0.651 -0.758
H 1.288 -1.650 -2.444
H 1.003 -0.664 1.827
C -1.008 2.082 1.318
O -0.370 2.754 0.549
C -0.585 0.764 1.902
H 2.622 0.114 -0.530
O -1.881 -0.879 -0.311
H 1.711 -0.107 -2.719
C 0.677 0.211 1.257
H 2.190 -1.552 -0.222
H -1.758 -2.318 -1.869
O -2.215 2.466 1.781
H 1.471 0.955 1.334
C -1.367 -1.358 -1.555

Vibrational wavenumbers, cm⁻¹: 22, 49, 74, 100, 132, 178, 202, 242, 277, 315, 318, 372, 436, 512, 525, 559, 632, 659, 766, 814, 843, 869, 877, 907, 959, 980, 1020, 1055, 1102, 1116, 1125, 1134, 1161, 1167, 1180, 1206, 1243, 1258, 1287, 1317, 1322, 1349, 1390, 1399, 1402, 1436, 1463, 1468, 1484, 1500, 1533, 1666, 1812, 3028, 3030, 3054, 3058, 3080, 3088, 3101, 3110, 3120, 3204, 3504, 3591, 3772
Zero-point energy: 128.6 kcal/mol
Entropy at 298.15 K (vibrations below 60 cm^-1 counted as 60): 452.2 J/(mol K)
Rotational constants (GHz): 1.620, 0.693, 0.584

## NC[C@H](CCC(=O)O)c1ccc(C(F)(F)F)cc1, C12H14F3NO2

32
NC[C@H](CCC(=O)O)c1ccc(C(F)(F)F)cc1
H 2.353 -0.929 0.499
H 2.223 -0.795 2.238
C -2.656 0.581 -3.462
H 3.383 2.361 0.216
H 2.149 1.987 -0.766
C 0.382 0.015 -1.288
C -0.050 -2.227 2.601
H 0.127 -2.194 0.497
C -1.366 0.944 0.065
C 1.640 -0.860 1.319
C -1.739 0.569 -2.277
C -0.064 0.451 -0.037
H -3.208 1.389 -0.946
O -0.907 -3.267 2.531
H -1.386 -3.279 3.369
C 0.791 -2.120 1.360
H 1.418 -3.013 1.333
H 1.387 -0.369 -1.395
F -1.986 0.678 -4.616
C 1.744 1.657 1.211
N 2.647 1.686 0.062
H 1.122 2.555 1.293
H 2.353 1.600 2.114
F -3.388 -0.542 -3.534
H -0.089 -0.265 -3.364
H -1.729 1.280 1.027
H 0.181 0.509 2.060
C 0.827 0.428 1.183
O 0.012 -1.510 3.566
C -2.203 1.005 -1.042
F -3.521 1.601 -3.416
C -0.446 0.072 -2.402

Vibrational wavenumbers, cm⁻¹: 4, 20, 36, 44, 57, 96, 107, 129, 143, 193, 219, 257, 267, 286, 298, 332, 388, 408, 414, 450, 495, 522, 529, 569, 585, 608, 635, 642, 656, 667, 737, 771, 798, 829, 842, 860, 867, 892, 946, 951, 981, 996, 1005, 1037, 1066, 1091, 1100, 1125, 1136, 1160, 1176, 1181, 1204, 1208, 1212, 1230, 1252, 1311, 1318, 1332, 1341, 1358, 1362, 1386, 1401, 1423, 1430, 1453, 1466, 1497, 1510, 1558, 1626, 1660, 1666, 1812, 2993, 3053, 3058, 3060, 3077, 3097, 3112, 3178, 3195, 3207, 3211, 3508, 3593, 3772
Zero-point energy: 158.3 kcal/mol
Entropy at 298.15 K (vibrations below 60 cm^-1 counted as 60): 562.6 J/(mol K)
Rotational constants (GHz): 0.632, 0.210, 0.179

## NC[C@H](CCC(=O)O)c1ccc(Cl)cc1, C11H14ClNO2

29
NC[C@H](CCC(=O)O)c1ccc(Cl)cc1
C -0.629 -0.132 0.858
H 2.627 -0.983 1.824
C -0.279 0.467 -0.482
C 0.533 2.330 -1.811
O 2.408 -3.176 0.422
H -1.010 -1.142 0.686
C 0.595 -0.237 1.774
H 2.039 -0.679 0.211
Cl 0.765 2.261 -4.501
C 0.367 1.572 -2.964
C -0.434 -0.267 -1.656
H -1.942 0.199 2.522
H 0.339 2.370 0.311
C -0.114 0.273 -2.898
H -0.812 -1.280 -1.601
N -2.989 0.798 0.836
H 0.963 0.767 1.996
C 1.419 -2.512 1.055
H -3.381 -0.117 0.651
H 0.908 3.340 -1.882
H 2.136 -4.102 0.392
C 0.209 1.773 -0.582
H -0.238 -0.302 -3.804
C -1.734 0.669 1.560
C 1.739 -1.050 1.192
H 0.283 -0.681 2.721
H -1.366 1.674 1.778
O 0.426 -3.063 1.455
H -2.829 1.229 -0.065

Vibrational wavenumbers, cm⁻¹: 18, 32, 40, 59, 76, 133, 151, 165, 180, 263, 283, 304, 315, 347, 371, 416, 463, 489, 518, 525, 564, 615, 637, 648, 660, 737, 775, 814, 844, 845, 869, 876, 928, 965, 984, 995, 1020, 1034, 1076, 1107, 1118, 1122, 1125, 1161, 1171, 1198, 1209, 1229, 1259, 1306, 1317, 1324, 1331, 1381, 1388, 1393, 1406, 1431, 1445, 1465, 1482, 1499, 1531, 1619, 1645, 1666, 1812, 3034, 3038, 3054, 3055, 3082, 3089, 3098, 3174, 3178, 3210, 3211, 3496, 3580, 3771
Zero-point energy: 149.0 kcal/mol
Entropy at 298.15 K (vibrations below 60 cm^-1 counted as 60): 518.9 J/(mol K)
Rotational constants (GHz): 0.717, 0.300, 0.240

## NC[C@H](CCCO)c1ccco1, C9H15NO2

27
NC[C@H](CCCO)c1ccco1
C -0.717 1.556 2.555
O -1.649 0.918 0.629
H -0.638 -3.023 -0.471
H 1.400 2.685 -1.769
H 0.199 0.975 -2.903
C 0.321 1.208 1.628
C -0.152 1.372 -1.950
N 0.389 2.712 -1.789
C 0.194 0.360 -0.845
C -0.375 -1.018 -1.204
C 1.294 -2.381 0.145
H 1.788 -1.494 0.551
C -0.294 0.827 0.480
H 1.048 -3.263 1.858
H -0.664 -1.795 0.785
H -1.445 -0.906 -1.390
C -0.168 -2.094 -0.143
H 0.095 3.105 -0.904
C -1.883 1.360 1.896
H -2.915 1.485 2.166
H 1.810 -2.657 -0.774
H 1.283 0.302 -0.771
H -0.608 1.905 3.566
O 1.466 -3.484 1.024
H 0.075 -1.340 -2.146
H -1.238 1.449 -2.019
H 1.384 1.235 1.794

Vibrational wavenumbers, cm⁻¹: 36, 48, 73, 90, 100, 139, 175, 202, 247, 273, 278, 312, 338, 456, 497, 540, 610, 636, 712, 750, 771, 816, 851, 868, 878, 898, 919, 931, 960, 1026, 1032, 1046, 1089, 1093, 1100, 1112, 1133, 1157, 1166, 1185, 1231, 1258, 1278, 1304, 1313, 1354, 1367, 1383, 1388, 1401, 1408, 1422, 1432, 1487, 1496, 1500, 1521, 1553, 1641, 1668, 3017, 3024, 3030, 3041, 3047, 3075, 3079, 3094, 3095, 3254, 3266, 3292, 3496, 3580, 3843
Zero-point energy: 147.5 kcal/mol
Entropy at 298.15 K (vibrations below 60 cm^-1 counted as 60): 473.5 J/(mol K)
Rotational constants (GHz): 1.100, 0.656, 0.494

## NC[C@H](CCCl)C1CC1, C7H14ClN

23
NC[C@H](CCCl)C1CC1
H -2.045 -1.121 -2.657
H 2.470 0.143 2.343
N -1.860 0.403 1.304
H -1.393 0.005 2.109
C -0.903 1.148 0.485
H -0.323 1.882 1.057
H 2.674 -0.569 -0.668
H 2.326 1.307 0.950
H 0.527 -1.154 1.458
H 2.822 -1.745 0.715
H -1.144 -1.544 -0.408
C 2.392 -0.828 0.342
C -1.636 -0.322 -2.046
H -1.466 1.705 -0.264
C 0.079 0.211 -0.212
H -2.566 1.028 1.669
C 2.180 0.301 1.316
H 0.147 -1.421 -1.602
C 1.003 -0.459 0.776
Cl -0.918 0.858 -3.192
H -2.449 0.191 -1.542
H 0.695 0.833 -0.868
C -0.614 -0.851 -1.065

Vibrational wavenumbers, cm⁻¹: 45, 73, 100, 112, 169, 229, 249, 284, 320, 330, 454, 469, 608, 688, 743, 798, 833, 840, 885, 907, 937, 947, 981, 1028, 1032, 1049, 1076, 1107, 1110, 1144, 1168, 1186, 1204, 1221, 1227, 1266, 1303, 1311, 1339, 1373, 1400, 1427, 1438, 1471, 1474, 1495, 1517, 1528, 1661, 2994, 3032, 3041, 3075, 3087, 3100, 3139, 3140, 3146, 3158, 3226, 3239, 3505, 3588
Zero-point energy: 128.7 kcal/mol
Entropy at 298.15 K (vibrations below 60 cm^-1 counted as 60): 423.0 J/(mol K)
Rotational constants (GHz): 1.826, 0.809, 0.659

## NC[C@H](CCCl)OC(F)(F)F, C5H9ClF3NO

20
NC[C@H](CCCl)OC(F)(F)F
H 2.347 -0.525 -0.431
O 0.398 -0.874 1.236
C -0.265 -0.209 0.122
H -0.104 -0.203 -1.995
F -1.439 -1.346 2.396
H -1.299 -0.546 0.075
H 0.388 -1.709 -1.229
H -0.053 2.026 -1.584
C -0.211 1.275 0.435
F -0.691 -2.804 1.014
F 0.423 -2.353 2.804
Cl -2.356 1.771 -1.195
H -0.811 1.463 1.325
C -0.675 2.153 -0.704
H -0.673 3.199 -0.413
H 2.262 -0.328 -2.038
C 0.447 -0.619 -1.151
N 1.806 -0.091 -1.168
H 0.822 1.543 0.656
C -0.315 -1.821 1.845

Vibrational wavenumbers, cm⁻¹: 24, 44, 66, 91, 113, 192, 220, 258, 276, 314, 351, 405, 476, 497, 602, 623, 638, 675, 709, 796, 850, 891, 914, 968, 1013, 1039, 1060, 1109, 1152, 1182, 1190, 1211, 1243, 1280, 1316, 1326, 1338, 1366, 1407, 1430, 1441, 1478, 1498, 1523, 1661, 3020, 3064, 3085, 3101, 3106, 3121, 3166, 3509, 3594
Zero-point energy: 95.8 kcal/mol
Entropy at 298.15 K (vibrations below 60 cm^-1 counted as 60): 454.4 J/(mol K)
Rotational constants (GHz): 1.390, 0.527, 0.448